Conformers (calculated, gas phase, atoms numbered as in the SMILES, hydrogens last, from a machine-learned potential, ±0.4 kJ/mol)

CNC1(CC(=O)c2ccccc2)CCCCC1:

conformer: shape | ΔE (kJ/mol)
1: C1-N2-C3-C4 60°; N2-C3-C4-C5 55°; C3-C4-C5-O6 -5°; C4-C5-C7-C8 -176°; N2 on C3 axial; C4 on C3 equatorial; hydrogen bond N2-H···O6 2.20 Å | 0.00
2: C1-N2-C3-C4 -52°; N2-C3-C4-C5 -55°; C3-C4-C5-O6 2°; C4-C5-C7-C8 177°; N2 on C3 equatorial; C4 on C3 axial; hydrogen bond N2-H···O6 2.26 Å | 3.69
3: C1-N2-C3-C4 88°; N2-C3-C4-C5 -66°; C3-C4-C5-O6 -76°; C4-C5-C7-C8 162°; N2 on C3 equatorial; C4 on C3 axial | 8.74
4: C1-N2-C3-C4 66°; N2-C3-C4-C5 177°; C3-C4-C5-O6 5°; C4-C5-C7-C8 175°; N2 on C3 axial; C4 on C3 equatorial | 10.05
5: C1-N2-C3-C4 -79°; N2-C3-C4-C5 -75°; C3-C4-C5-O6 -93°; C4-C5-C7-C8 12°; N2 on C3 axial; C4 on C3 equatorial | 10.56

CCc1cc(OC(C)=O)ccc1C#N:

1: C1-C2-C3-C4 -96°; C4-C5-O6-C7 56°; C5-O6-C7-C8 -179° | 0.00
2: C1-C2-C3-C4 -96°; C4-C5-O6-C7 -58°; C5-O6-C7-C8 178° | 0.63
3: C1-C2-C3-C4 94°; C4-C5-O6-C7 129°; C5-O6-C7-C8 178° | 0.70
4: C1-C2-C3-C4 -1°; C4-C5-O6-C7 56°; C5-O6-C7-C8 -179° | 3.00

CN(C)COC(=O)CO:

1: C1-N2-C4-O5 65°; N2-C4-O5-C6 -180°; C4-O5-C6-O7 0°; O5-C6-C8-O9 -179°; C6-C8-O9-H20 -1°; hydrogen bond O9-H···O7 2.07 Å | 0.00
2: C1-N2-C4-O5 66°; N2-C4-O5-C6 -178°; C4-O5-C6-O7 -1°; O5-C6-C8-O9 -17°; C6-C8-O9-H20 31° | 11.19
3: C1-N2-C4-O5 70°; N2-C4-O5-C6 177°; C4-O5-C6-O7 -1°; O5-C6-C8-O9 180°; C6-C8-O9-H20 0°; hydrogen bond O9-H···O7 2.08 Å | 13.68

CC(C)(C)OB(O)[C@]1(C(F)(F)F)C[C@@H](/C(C=O)=N/O)C1:

1: C1-C2-O5-B6 -64°; C2-O5-B6-O7 3°; O5-B6-O7-H30 -178°; O5-B6-C8-C9 47°; B6-C8-C9-F10 -66° | 0.00
2: C1-C2-O5-B6 -179°; C2-O5-B6-O7 0°; O5-B6-O7-H30 179°; O5-B6-C8-C9 -12°; B6-C8-C9-F10 -59° | 3.93
3: C1-C2-O5-B6 -180°; C2-O5-B6-O7 -3°; O5-B6-O7-H30 -2°; O5-B6-C8-C9 150°; B6-C8-C9-F10 65° | 7.23